**Bond strengths of CS(=O)(=O)CC(F)=S (computed, isolated molecules, 298.15 K, ±1.9 kJ/mol)**

| bond | radicals formed | bond dissociation enthalpy (kJ/mol) |
| --- | --- | --- |
| C-S | C[S](=O)=O + [CH2]C(F)=S | 221 |
| C-S | [CH3] (methyl radical) + O=[S](=O)CC(F)=S | 305 |
| C-H | CS(=O)(=O)[CH]C(F)=S + [H] (hydrogen atom) | 376 |
| C-C | [CH2]S(C)(=O)=O + F[C]=S | 382 |
| C-H | [CH2]S(=O)(=O)CC(F)=S + [H] (hydrogen atom) | 439 |
| C-F | CS(=O)(=O)C[C]=S + [F] (fluorine atom) | 460 |